Conformers (computed, isolated molecules, atoms numbered as in the SMILES, hydrogens last, ±0.1 kcal/mol)

CN(C)C/C=N/CBr

conformer: shape | relative energy (kcal/mol)
- 1: C1-N2-C4-C5 -70°; N2-C4-C5-N6 127°; C5-N6-C7-Br8 109° | 0.00
- 2: C1-N2-C4-C5 -71°; N2-C4-C5-N6 134°; C5-N6-C7-Br8 -108° | 0.27
- 3: C1-N2-C4-C5 61°; N2-C4-C5-N6 -112°; C5-N6-C7-Br8 -108° | 1.94
- 4: C1-N2-C4-C5 -77°; N2-C4-C5-N6 -144°; C5-N6-C7-Br8 111° | 2.02
- 5: C1-N2-C4-C5 -167°; N2-C4-C5-N6 0°; C5-N6-C7-Br8 111° | 2.10

CN(C)C/C=N\CBr

- 1: C1-N2-C4-C5 -168°; N2-C4-C5-N6 -152°; C5-N6-C7-Br8 -70° | 0.00
- 2: C1-N2-C4-C5 70°; N2-C4-C5-N6 -145°; C5-N6-C7-Br8 83° | 0.38
- 3: C1-N2-C4-C5 175°; N2-C4-C5-N6 -70°; C5-N6-C7-Br8 -85° | 1.11
- 4: C1-N2-C4-C5 62°; N2-C4-C5-N6 55°; C5-N6-C7-Br8 -111° | 1.74

COC(=O)[C@@]1(F)CSCc2c1coc2F

- 1: C1-O2-C3-O4 0°; O2-C3-C5-F6 43° | 0.00
- 2: C1-O2-C3-O4 1°; O2-C3-C5-F6 -78° | 0.45
- 3: C1-O2-C3-O4 2°; O2-C3-C5-F6 -160° | 0.66

CC(C)CC(O)=C=O

- 1: C1-C2-C4-C5 -174°; C2-C4-C5-O6 58°; C4-C5-O6-H18 83° | 0.00
- 2: C1-C2-C4-C5 177°; C2-C4-C5-O6 76°; C4-C5-O6-H18 84° | 1.10
- 3: C1-C2-C4-C5 59°; C2-C4-C5-O6 -76°; C4-C5-O6-H18 -84° | 1.14
- 4: C1-C2-C4-C5 -173°; C2-C4-C5-O6 63°; C4-C5-O6-H18 -179° | 1.83

CP(C)n1ccnn1

conformer: shape; relative energy (kcal/mol)
- 1: C1-P2-N4-C5 129°; 0.00
- 2: C1-P2-N4-C5 -50°; 2.71

C#Cc1cc(/C=C(\N)n2cnnc2Cl)[nH]n1

conformer: shape | relative energy (kcal/mol)
- 1: C4-C5-C6-C7 32°; C6-C7-N8-H20 16°; C6-C7-N9-C10 125° | 0.00
- 2: C4-C5-C6-C7 -27°; C6-C7-N8-H20 138°; C6-C7-N9-C10 130° | 0.62
- 3: C4-C5-C6-C7 -142°; C6-C7-N8-H20 21°; C6-C7-N9-C10 125° | 1.63
- 4: C4-C5-C6-C7 99°; C6-C7-N8-H20 138°; C6-C7-N9-C10 130° | 2.20